Computed conformers (isolated molecules, atoms numbered as in the SMILES, hydrogens last, from a machine-learned potential, ±0.1 kcal/mol)

**CSC[C@@H](O)B(O)O**

conformer	shape	relative energy (kcal/mol)
1	C1-S2-C3-C4 71°; S2-C3-C4-O5 55°; C3-C4-O5-H15 -43°; C3-C4-B6-O7 61°; C4-B6-O7-H16 -179°; hydrogen bond O8-H···O5 2.13 Å	0.00
2	C1-S2-C3-C4 -104°; S2-C3-C4-O5 53°; C3-C4-O5-H15 -57°; C3-C4-B6-O7 56°; C4-B6-O7-H16 -180°; hydrogen bond O8-H···O5 2.13 Å	1.66
3	C1-S2-C3-C4 -73°; S2-C3-C4-O5 171°; C3-C4-O5-H15 134°; C3-C4-B6-O7 -133°; C4-B6-O7-H16 -179°; hydrogen bond O5-H···O7 2.13 Å	2.29
4	C1-S2-C3-C4 -163°; S2-C3-C4-O5 -59°; C3-C4-O5-H15 -52°; C3-C4-B6-O7 53°; C4-B6-O7-H16 180°	11.30

**CSC[C@@H](O)NC(C)=O**

conformer	shape	relative energy (kcal/mol)
1	C1-S2-C3-C4 179°; S2-C3-C4-O5 -178°; C3-C4-O5-H16 -179°; C3-C4-N6-C7 -179°; C4-N6-C7-C8 -175°; hydrogen bond O5-H···O9 2.09 Å	0.00
2	C1-S2-C3-C4 -79°; S2-C3-C4-O5 171°; C3-C4-O5-H16 70°; C3-C4-N6-C7 -72°; C4-N6-C7-C8 176°; hydrogen bond O5-H···O9 1.99 Å	0.78
3	C1-S2-C3-C4 -86°; S2-C3-C4-O5 -51°; C3-C4-O5-H16 41°; C3-C4-N6-C7 69°; C4-N6-C7-C8 171°	0.93
4	C1-S2-C3-C4 74°; S2-C3-C4-O5 59°; C3-C4-O5-H16 -44°; C3-C4-N6-C7 82°; C4-N6-C7-C8 174°	1.06
5	C1-S2-C3-C4 -64°; S2-C3-C4-O5 -176°; C3-C4-O5-H16 -174°; C3-C4-N6-C7 106°; C4-N6-C7-C8 -167°	1.15

**C[Si](C)(C)[C@@H](O)CC1CCC1**

conformer	shape	relative energy (kcal/mol)
1	C1-Si2-C5-O6 54°; Si2-C5-O6-H22 -175°; Si2-C5-C7-C8 177°; C5-C7-C8-C9 -172°	0.00
2	C1-Si2-C5-O6 74°; Si2-C5-O6-H22 -171°; Si2-C5-C7-C8 -57°; C5-C7-C8-C9 -69°	0.97
3	C1-Si2-C5-O6 -61°; Si2-C5-O6-H22 68°; Si2-C5-C7-C8 179°; C5-C7-C8-C9 -179°	1.35
4	C1-Si2-C5-O6 179°; Si2-C5-O6-H22 66°; Si2-C5-C7-C8 174°; C5-C7-C8-C9 -77°	1.51
5	C1-Si2-C5-O6 -46°; Si2-C5-O6-H22 -61°; Si2-C5-C7-C8 -55°; C5-C7-C8-C9 -67°	2.07

**C[Si](C)(C)[C@@H](O)C[C@@H]1CO1**

conformer	shape	relative energy (kcal/mol)
1	C1-Si2-C5-O6 175°; Si2-C5-O6-H21 166°; Si2-C5-C7-C8 171°; C5-C7-C8-C9 132°; hydrogen bond O6-H···O10 2.04 Å	0.00
2	C1-Si2-C5-O6 -172°; Si2-C5-O6-H21 -165°; Si2-C5-C7-C8 -58°; C5-C7-C8-C9 157°	1.20
3	C1-Si2-C5-O6 -68°; Si2-C5-O6-H21 -57°; Si2-C5-C7-C8 162°; C5-C7-C8-C9 20°	2.40
4	C1-Si2-C5-O6 180°; Si2-C5-O6-H21 61°; Si2-C5-C7-C8 162°; C5-C7-C8-C9 17°	2.62
5	C1-Si2-C5-O6 -47°; Si2-C5-O6-H21 -166°; Si2-C5-C7-C8 -55°; C5-C7-C8-C9 -86°	2.94